**Bond dissociation enthalpy by substituent, computed (isolated molecules, 298.15 K, from a machine-learned potential, ±2 kJ/mol)**

substituent	molecule	product	bond dissociation enthalpy (kJ/mol)
carbamoyl	CSc1ccc(C(N)=O)[nH]1	CSc1c[c]c(C(N)=O)[nH]1 + [H]	495
phenyl	CSc1ccc(-c2ccccc2)[nH]1	CSc1c[c]c(-c2ccccc2)[nH]1 + [H]	497
2-hydroxyethyl	CSc1ccc(CCO)[nH]1	CSc1c[c]c(CCO)[nH]1 + [H]	497
acetyl	CSc1ccc(C(C)=O)[nH]1	CSc1c[c]c(C(C)=O)[nH]1 + [H]	497
dimethylamino	CSc1ccc(N(C)C)[nH]1	CSc1c[c]c(N(C)C)[nH]1 + [H]	498
vinyl	C=Cc1ccc(SC)[nH]1	C=Cc1[c]cc(SC)[nH]1 + [H]	499
H	CSc1ccc[nH]1	CSc1c[c]c[nH]1 + [H]	499
methylsulfinyl	CSc1ccc(S(C)=O)[nH]1	CSc1c[c]c(S(C)=O)[nH]1 + [H]	500
nitro	CSc1ccc([N+](=O)[O-])[nH]1	CSc1c[c]c([N+](=O)[O-])[nH]1 + [H]	507

substituent	molecule	product	bond dissociation enthalpy (kJ/mol)
H	COCc1ccc(C)cc1	CO[CH]c1ccc(C)cc1 + [H]	349
cyclopropyl	Cc1ccc(COCC2CC2)cc1	Cc1ccc([CH]OCC2CC2)cc1 + [H]	350
dimethylphosphino	Cc1ccc(COCP(C)C)cc1	Cc1ccc([CH]OCP(C)C)cc1 + [H]	351
benzyl	Cc1ccc(COCCc2ccccc2)cc1	Cc1ccc([CH]OCCc2ccccc2)cc1 + [H]	354
trifluoromethyl	Cc1ccc(COCC(F)(F)F)cc1	Cc1ccc([CH]OCC(F)(F)F)cc1 + [H]	357
trifluoromethoxy	Cc1ccc(COCOC(F)(F)F)cc1	Cc1ccc([CH]OCOC(F)(F)F)cc1 + [H]	364